Bond dissociation enthalpies (computed, isolated molecules, 298.15 K, ±0.02 eV):

NC(=O)c1cc(=O)[nH]c(=O)[nH]1

| bond | radicals formed | bond dissociation enthalpy (eV) |
| --- | --- | --- |
| N-H | NC(=O)C1=CC(=O)NC(=O)[N]1 + [H] | 4.299 |
| C-C | N[C]=O + O=c1c[c][nH]c(=O)[nH]1 | 4.440 |
| C-N | [NH2] + O=[C]c1cc(=O)[nH]c(=O)[nH]1 | 4.462 |
| N-H | [NH]C(=O)c1cc(=O)[nH]c(=O)[nH]1 + [H] | 4.897 |
| C-H | NC(=O)c1[c]c(=O)[nH]c(=O)[nH]1 + [H] | 5.113 |
| N-H | NC(=O)C1=CC(=O)[N]C(=O)N1 + [H] | 5.317 |

NCc1cc(=O)[nH]c(=O)[nH]1

| bond | radicals formed | bond dissociation enthalpy (eV) |
| --- | --- | --- |
| C-N | [NH2] + [CH2]c1cc(=O)[nH]c(=O)[nH]1 | 3.298 |
| C-H | N[CH]c1cc(=O)[nH]c(=O)[nH]1 + [H] | 3.562 |
| C-C | [CH2]N + O=c1c[c][nH]c(=O)[nH]1 | 4.379 |
| N-H | [NH]Cc1cc(=O)[nH]c(=O)[nH]1 + [H] | 4.384 |
| N-H | NCC1=CC(=O)NC(=O)[N]1 + [H] | 4.433 |
| C-H | NCc1[c]c(=O)[nH]c(=O)[nH]1 + [H] | 5.181 |
| N-H | NCC1=CC(=O)[N]C(=O)N1 + [H] | 5.279 |

Nc1cc(=O)[nH]c(=O)[nH]1

| bond | radicals formed | bond dissociation enthalpy (eV) |
| --- | --- | --- |
| N-H | [NH]c1cc(=O)[nH]c(=O)[nH]1 + [H] | 3.922 |
| N-H | NC1=CC(=O)NC(=O)[N]1 + [H] | 4.097 |
| C-N | [NH2] + O=c1c[c][nH]c(=O)[nH]1 | 4.719 |
| C-H | Nc1[c]c(=O)[nH]c(=O)[nH]1 + [H] | 5.210 |
| N-H | NC1=CC(=O)[N]C(=O)N1 + [H] | 5.237 |

O=C(O)Cc1cc(=O)[nH]c(=O)[nH]1

| bond | radicals formed | bond dissociation enthalpy (eV) |
| --- | --- | --- |
| C-C | O=[C]O + [CH2]c1cc(=O)[nH]c(=O)[nH]1 | 3.473 |
| C-H | O=C(O)[CH]c1cc(=O)[nH]c(=O)[nH]1 + [H] | 3.592 |
| N-H | O=C(O)CC1=CC(=O)NC(=O)[N]1 + [H] | 4.393 |
| C-C | [CH2]C(=O)O + O=c1c[c][nH]c(=O)[nH]1 | 4.398 |
| C-O | O=[C]Cc1cc(=O)[nH]c(=O)[nH]1 + [OH] | 4.802 |
| O-H | [O]C(=O)Cc1cc(=O)[nH]c(=O)[nH]1 + [H] | 4.876 |
| C-H | O=C(O)Cc1[c]c(=O)[nH]c(=O)[nH]1 + [H] | 5.183 |
| N-H | O=C(O)CC1=CC(=O)[N]C(=O)N1 + [H] | 5.281 |

O=Cc1cc(=O)[nH]c(=O)[nH]1

| bond | radicals formed | bond dissociation enthalpy (eV) |
| --- | --- | --- |
| C-H | O=[C]c1cc(=O)[nH]c(=O)[nH]1 + [H] | 4.092 |
| C-C | [CH]=O + O=c1c[c][nH]c(=O)[nH]1 | 4.312 |
| N-H | O=CC1=CC(=O)NC(=O)[N]1 + [H] | 4.501 |
| C-H | O=Cc1[c]c(=O)[nH]c(=O)[nH]1 + [H] | 5.211 |
| N-H | O=CC1=CC(=O)[N]C(=O)N1 + [H] | 5.328 |

O=c1cc(-c2ccc(C(F)(F)F)cc2)[nH]c(=O)[nH]1

| bond | radicals formed | bond dissociation enthalpy (eV) |
| --- | --- | --- |
| N-H | O=C1C=C(c2ccc(C(F)(F)F)cc2)[N]C(=O)N1 + [H] | 4.338 |
| C-C | O=c1cc(-c2cc[c]cc2)[nH]c(=O)[nH]1 + F[C](F)F | 4.752 |
| C-H | O=c1cc(-c2[c]cc(C(F)(F)F)cc2)[nH]c(=O)[nH]1 + [H] | 4.892 |
| C-H | O=c1cc(-c2c[c]c(C(F)(F)F)cc2)[nH]c(=O)[nH]1 + [H] | 4.972 |
| C-F | O=c1cc(-c2ccc([C](F)F)cc2)[nH]c(=O)[nH]1 + [F] | 5.083 |
| C-C | O=c1c[c][nH]c(=O)[nH]1 + FC(F)(F)c1cc[c]cc1 | 5.166 |
| C-H | O=c1[c]c(-c2ccc(C(F)(F)F)cc2)[nH]c(=O)[nH]1 + [H] | 5.175 |
| N-H | O=C1C=C(c2ccc(C(F)(F)F)cc2)NC(=O)[N]1 + [H] | 5.282 |

O=c1cc(-c2ccc(Cl)cc2)[nH]c(=O)[nH]1

| bond | radicals formed | bond dissociation enthalpy (eV) |
| --- | --- | --- |
| C-Cl | O=c1cc(-c2cc[c]cc2)[nH]c(=O)[nH]1 + [Cl] | 4.194 |
| N-H | O=C1C=C(c2ccc(Cl)cc2)[N]C(=O)N1 + [H] | 4.332 |
| C-H | O=c1cc(-c2[c]cc(Cl)cc2)[nH]c(=O)[nH]1 + [H] | 4.873 |
| C-H | O=c1cc(-c2c[c]c(Cl)cc2)[nH]c(=O)[nH]1 + [H] | 4.985 |
| C-H | O=c1[c]c(-c2ccc(Cl)cc2)[nH]c(=O)[nH]1 + [H] | 5.171 |
| C-C | O=c1c[c][nH]c(=O)[nH]1 + Clc1cc[c]cc1 | 5.211 |
| N-H | O=C1C=C(c2ccc(Cl)cc2)NC(=O)[N]1 + [H] | 5.274 |

O=c1cc(-c2cccs2)[nH]c(=O)[nH]1

| bond | radicals formed | bond dissociation enthalpy (eV) |
| --- | --- | --- |
| N-H | O=C1C=C(c2cccs2)[N]C(=O)N1 + [H] | 4.273 |
| C-H | O=c1cc(-c2[c]ccs2)[nH]c(=O)[nH]1 + [H] | 4.972 |
| C-H | O=c1cc(-c2c[c]cs2)[nH]c(=O)[nH]1 + [H] | 5.025 |
| C-H | O=c1cc(-c2cc[c]s2)[nH]c(=O)[nH]1 + [H] | 5.125 |
| C-H | O=c1[c]c(-c2cccs2)[nH]c(=O)[nH]1 + [H] | 5.170 |
| N-H | O=C1C=C(c2cccs2)NC(=O)[N]1 + [H] | 5.251 |
| C-C | O=c1c[c][nH]c(=O)[nH]1 + [c]1cccs1 | 5.406 |